**Bond strengths of C#CCC=NCCl, computed (gas phase, 298.15 K, ±0.4 kcal/mol)**

bond,radicals formed,bond dissociation enthalpy (kcal/mol)
C-C,[C]#C + [CH2]C=NCCl,110.0
C-C,C#C[CH2] + [CH]=NCCl,79.5
C-N,C#CCC=[N] + [CH2]Cl,73.2
C-Cl,C#CCC=N[CH2] + [Cl] (chlorine atom),71.7
C-H,[C]#CCC=NCCl + [H] (hydrogen atom),133.6
C-H,C#C[CH]C=NCCl + [H] (hydrogen atom),80.8
C-H,C#CC[C]=NCCl + [H] (hydrogen atom),99.4
C-H,C#CCC=N[CH]Cl + [H] (hydrogen atom),85.3